Computed bond lengths and angles of CC(=O)/C=C/C=C\N (isolated molecules, atoms numbered as in the SMILES, hydrogens last)

bond   length (Å)
C1-C2  1.507
C2=O3  1.219
C2-C4  1.477
C4=C5  1.347
C5-C6  1.436
C6=C7  1.352
C7-N8  1.374

angle     value (degrees)
C1-C2-O3  121.4
C1-C2-C4  116.2
O3-C2-C4  122.3
C2-C4-C5  120.8
C4-C5-C6  125.3
C5-C6-C7  124.2
C6-C7-N8  126.8